# Isomers, computed (isolated molecules, 298.15 K)

## C9H16OS (±0.9 kJ/mol)

{"isomer": "C1C[C@@H]2CCSCC[C@@H]2CO1", "relative_enthalpy_kj_per_mol": 19}
{"isomer": "C1C[C@@H]2CCSCC[C@H]2CO1", "relative_enthalpy_kj_per_mol": 0}

## C9H14O2 (±2 kJ/mol)

{"isomer": "COCC(=C=O)CC1CCC1", "relative_enthalpy_kj_per_mol": 186}
{"isomer": "CC(=O)CCC(=C=O)C(C)C", "relative_enthalpy_kj_per_mol": 42}
{"isomer": "CC(=O)C(=C=O)CC(C)(C)C", "relative_enthalpy_kj_per_mol": 0}